Calculated proton affinities of C=CC(SC=CS(C)(=O)=O)C(=O)OC (isolated molecules, 298.15 K, machine-learned potential, ±2 kJ/mol)

ion formed	atom	proton affinity (kJ/mol)
C=CC(SC=CS(C)(=O)=O)C(=[OH+])OC	O	848
C=CC(SC=CS(C)(=O)=[OH+])C(=O)OC	O	844
C=CC([SH+]C=CS(C)(=O)=O)C(=O)OC	S	808